Reaction enthalpies from bond strengths (calculated, isolated molecules, 298.15 K, bond dissociation enthalpies in kcal/mol, from a machine-learned potential, ±0.5 kcal/mol)

C#CC1CCCCC1S + N (ammonia) → C#CC1CCCCC1N + S (hydrogen sulfide); broken C-S in C#CC1CCCCC1S 75.8, N-H in N (ammonia) 107.2; formed C-N in C#CC1CCCCC1N 88.4, S-H in S (hydrogen sulfide) 90.9; ΔH 183.0 - 179.3 = 3.7 kcal/mol

C=CC1CCCCC1F + BrBr (bromine) → FC1CCCCC1Br + C=CBr; broken C-C in C=CC1CCCCC1F 100.3, Br-Br in BrBr (bromine) 46.0; formed C-Br in FC1CCCCC1Br 71.5, C-Br in C=CBr 79.8; ΔH 146.3 - 151.3 = -5.0 kcal/mol

C=CC1CCCCC1O + OO (hydrogen peroxide) → C=C(O)C1CCCCC1O + O (water); broken C-H in C=CC1CCCCC1O 107.9, O-O in OO (hydrogen peroxide) 50.1; formed C-O in C=C(O)C1CCCCC1O 109.2, H-O in O (water) 118.6; ΔH 158.0 - 227.8 = -69.8 kcal/mol